Conformers of NC[C@@H]1CC[C@H](F)C1=O (calculated, gas phase, atoms numbered as in the SMILES, hydrogens last, from a machine-learned potential, ±0.1 kcal/mol)

{"conformer": "1", "shape": "H10-N1-C2-C3 80°; N1-C2-C3-C4 59°", "relative_energy_kcal_per_mol": 0.00}
{"conformer": "2", "shape": "H10-N1-C2-C3 -63°; N1-C2-C3-C4 -169°", "relative_energy_kcal_per_mol": 0.37}
{"conformer": "3", "shape": "H10-N1-C2-C3 -167°; N1-C2-C3-C4 62°", "relative_energy_kcal_per_mol": 0.41}
{"conformer": "4", "shape": "H10-N1-C2-C3 -56°; N1-C2-C3-C4 63°", "relative_energy_kcal_per_mol": 0.86}
{"conformer": "5", "shape": "H10-N1-C2-C3 70°; N1-C2-C3-C4 -66°", "relative_energy_kcal_per_mol": 1.07}

19
NC[C@@H]1CC[C@H](F)C1=O conformer 1, 0.00 kcal/mol
N -0.493 -1.433 1.430
C 0.709 -0.610 1.562
C 0.819 0.349 0.383
C -0.380 1.304 0.217
C -1.168 0.790 -0.999
C -0.080 0.256 -1.908
F -0.526 -0.602 -2.879
C 0.859 -0.430 -0.926
O 1.446 -1.462 -1.125
H -0.320 -2.187 0.776
H -0.723 -1.867 2.313
H 0.622 -0.022 2.476
H 1.630 -1.197 1.626
H 1.760 0.896 0.475
H -0.032 2.321 0.037
H -1.001 1.314 1.110
H -1.780 1.552 -1.475
H -1.803 -0.044 -0.700
H 0.462 1.073 -2.396

19
NC[C@@H]1CC[C@H](F)C1=O conformer 2, 0.37 kcal/mol
N 2.317 -1.253 -0.911
C 1.371 -1.140 0.193
C 0.559 0.137 0.058
C -0.284 0.523 1.276
C -1.399 1.402 0.693
C -1.777 0.700 -0.590
F -2.621 -0.371 -0.302
C -0.456 0.077 -1.074
O -0.297 -0.414 -2.164
H 1.805 -1.320 -1.783
H 2.864 -2.098 -0.818
H 1.934 -1.095 1.126
H 0.675 -1.986 0.274
H 1.248 0.952 -0.189
H -0.718 -0.373 1.723
H 0.298 1.032 2.041
H -2.256 1.530 1.350
H -1.004 2.390 0.446
H -2.259 1.309 -1.350

19
NC[C@@H]1CC[C@H](F)C1=O conformer 3, 0.41 kcal/mol
N 1.468 1.664 0.587
C 1.853 0.338 0.112
C 0.614 -0.496 -0.171
C -0.335 0.018 -1.255
C -1.678 -0.641 -0.908
C -1.752 -0.564 0.601
F -2.232 0.682 0.989
C -0.282 -0.621 1.052
O 0.079 -0.692 2.199
H 2.265 2.285 0.580
H 1.153 1.606 1.547
H 2.488 -0.209 0.817
H 2.415 0.456 -0.814
H 0.925 -1.519 -0.419
H -0.413 1.101 -1.170
H 0.005 -0.227 -2.259
H -2.539 -0.166 -1.373
H -1.668 -1.693 -1.202
H -2.365 -1.321 1.085

19
NC[C@@H]1CC[C@H](F)C1=O conformer 4, 0.86 kcal/mol
N 0.096 -0.890 2.287
C 0.082 -1.641 1.043
C -0.019 -0.817 -0.242
C 1.131 0.143 -0.555
C 0.492 1.210 -1.456
C -0.862 1.448 -0.828
F -0.716 2.288 0.276
C -1.252 0.075 -0.256
O -2.347 -0.210 0.154
H 0.844 -0.211 2.307
H -0.773 -0.388 2.410
H 0.984 -2.253 0.998
H -0.766 -2.323 1.079
H -0.141 -1.507 -1.086
H 1.975 -0.355 -1.028
H 1.489 0.614 0.362
H 0.344 0.812 -2.462
H 1.065 2.131 -1.532
H -1.627 1.873 -1.472